A distorted molecule, computed positions (bohr) and forces (hartree/bohr, ±0.00018). Atoms in the order of the SMILES, hydrogens last

O=C(Br)CC(F)(F)F

Energy above the relaxed shape: 0.1574 hartree

{"atoms": ["O", "C", "Br", "C", "C", "F", "F", "F", "H", "H"],
 "positions": [[-0.62, -3.0, -1.948], [-0.339, -2.49, -0.192], [-1.27, -5.06, 2.743], [0.031, -0.153, 0.811], [0.411, 1.951, -1.098], [-1.509, 2.092, -2.493], [0.788, 4.533, 0.114], [2.559, 1.359, -2.471], [1.614, 0.111, 2.191], [-1.673, 0.574, 2.045]],
 "forces": [[-0.0954, -0.2149, -0.6703], [0.0635, 0.1146, 0.6093], [0.0062, 0.0024, 0.0011], [0.0154, 0.1542, 0.1191], [0.0624, 0.0192, 0.0362], [-0.0319, 0.0187, -0.0401], [-0.0071, -0.079, -0.0332], [-0.0297, 0.0242, 0.0138], [-0.0115, -0.0152, -0.0111], [0.0282, -0.0242, -0.0247]]}